# Computed conformers of C=CC/C(=N\C)C1CC1 (isolated molecules, atoms numbered as in the SMILES, hydrogens last, ±0.004 eV)

| conformer | shape | relative energy (eV) |
| --- | --- | --- |
| 1 | C1-C2-C3-C4 -7°; C2-C3-C4-N5 95°; C3-C4-C7-C8 -141° | 0.000 |
| 2 | C1-C2-C3-C4 6°; C2-C3-C4-N5 -92°; C3-C4-C7-C8 -152° | 0.003 |
| 3 | C1-C2-C3-C4 -116°; C2-C3-C4-N5 -102°; C3-C4-C7-C8 -152° | 0.024 |
| 4 | C1-C2-C3-C4 -122°; C2-C3-C4-N5 98°; C3-C4-C7-C8 140° | 0.029 |
| 5 | C1-C2-C3-C4 -124°; C2-C3-C4-N5 97°; C3-C4-C7-C8 131° | 0.030 |